Calculated positions (Å), relaxed molecules. Atoms in the order of the SMILES, hydrogens last

## CO/N=C/C=C/c1ccc(F)cc1

23
CO/N=C/C=C/c1ccc(F)cc1
C -2.81 -0.65 4.63
O -2.01 0.26 3.88
N -1.63 -0.37 2.70
C -0.91 0.42 1.99
C -0.41 -0.05 0.72
C 0.36 0.73 -0.07
C 0.91 0.37 -1.37
C 1.70 1.30 -2.05
C 2.25 1.02 -3.30
C 2.00 -0.22 -3.86
F 2.53 -0.51 -5.05
C 1.23 -1.18 -3.22
C 0.69 -0.88 -1.98
H -2.24 -1.55 4.88
H -3.70 -0.93 4.07
H -3.09 -0.12 5.54
H -0.67 1.42 2.34
H -0.69 -1.05 0.44
H 0.60 1.73 0.28
H 1.88 2.27 -1.60
H 2.86 1.74 -3.83
H 1.07 -2.13 -3.69
H 0.09 -1.62 -1.48

## Cc1ccc([C@H]2CC[C@H](c3ccco3)C2=O)cc1

34
Cc1ccc([C@H]2CC[C@H](c3ccco3)C2=O)cc1
C 4.41 -3.61 0.21
C 3.32 -2.58 0.30
C 1.99 -2.96 0.51
C 0.99 -2.01 0.62
C 1.27 -0.65 0.52
C 0.16 0.35 0.65
C 0.50 1.84 0.60
C -0.84 2.52 0.34
C -1.50 1.63 -0.72
C -2.98 1.66 -0.78
C -3.87 1.89 -1.78
C -5.17 1.74 -1.19
C -4.96 1.42 0.11
O -3.63 1.37 0.38
C -0.94 0.22 -0.42
O -1.32 -0.79 -0.93
C 2.59 -0.27 0.31
C 3.60 -1.22 0.20
H 5.31 -3.19 -0.25
H 4.68 -3.98 1.20
H 4.09 -4.47 -0.39
H 1.75 -4.01 0.59
H -0.04 -2.33 0.78
H -0.38 0.17 1.59
H 1.18 2.04 -0.24
H 0.99 2.19 1.51
H -0.75 3.55 0.01
H -1.45 2.51 1.25
H -1.12 1.89 -1.71
H -3.63 2.13 -2.80
H -6.12 1.84 -1.68
H -5.62 1.22 0.93
H 2.85 0.78 0.24
H 4.62 -0.90 0.04

## C=CCCC(OC)OC

23
C=CCCC(OC)OC
C 1.10 -2.10 2.12
C 1.76 -1.29 1.30
C 1.53 0.19 1.19
C 1.09 0.61 -0.21
C -0.25 0.01 -0.60
O -0.57 0.19 -1.96
C -0.63 1.54 -2.38
O -1.22 0.56 0.25
C -2.47 -0.10 0.15
H 1.30 -3.16 2.17
H 0.33 -1.71 2.78
H 2.52 -1.71 0.65
H 0.77 0.49 1.92
H 2.45 0.71 1.44
H 1.01 1.70 -0.24
H 1.83 0.31 -0.95
H -0.23 -1.08 -0.48
H -1.10 1.53 -3.36
H -1.23 2.14 -1.70
H 0.37 1.97 -2.47
H -2.88 0.00 -0.86
H -2.36 -1.16 0.38
H -3.13 0.37 0.86